Enthalpies of isomers (calculated, isolated molecules, 298.15 K)

C7H6N2O4S (±0.6 kcal/mol):

| isomer | relative enthalpy (kcal/mol) |
| --- | --- |
| O=C(O)N(S)c1ccc([N+](=O)[O-])cc1 | 0.0 |
| O=C(C[N+](=O)[O-])O/N=C\c1cccs1 | 44.2 |

C6H9NO2 (±0.19 kcal/mol):

| isomer | relative enthalpy (kcal/mol) |
| --- | --- |
| O/N=C/[C@H]1CC[C@H]2O[C@@H]12 | 0.0 |
| O/N=C/[C@H]1CC[C@@H]2O[C@H]12 | 0.7 |

C10H15PS (±0.5 kcal/mol):

| isomer | relative enthalpy (kcal/mol) |
| --- | --- |
| C#CC[C@H](C=C)S/C=C/P(C)C | 49.7 |
| CP(C)[C@H]1CC[C@@H]1c1cccs1 | 0.0 |
| C#CC/C=C\S[C@H](C=C)P(C)C | 50.5 |
| C=C[C@H](S/C=C\C#CC)P(C)C | 43.0 |

C6H14ClN3 (±0.5 kcal/mol):

| isomer | relative enthalpy (kcal/mol) |
| --- | --- |
| CN(C)N1CCN(Cl)CC1 | 29.1 |
| NNCN(CCl)C1CCC1 | 14.4 |
| C[C@]1(CN)CC[C@@]1(Cl)NN | 0.0 |

C4H7NO4S (±0.2 kcal/mol):

| isomer | relative enthalpy (kcal/mol) |
| --- | --- |
| CS(=O)(=O)[C@H]1C[C@@H]1[N+](=O)[O-] | 0.0 |
| CS(=O)(=O)[C@H]1C[C@H]1[N+](=O)[O-] | 4.7 |

C12H17NOS (±0.2 kcal/mol):

| isomer | relative enthalpy (kcal/mol) |
| --- | --- |
| c1nc2c(o1)[C@H]1CCCCC[C@H]1CCS2 | 2.1 |
| c1nc2c(o1)[C@H]1CCCCC[C@@H]1CCS2 | 0.0 |

C10H11NO2S (±0.2 kcal/mol):

| isomer | relative enthalpy (kcal/mol) |
| --- | --- |
| C[S@](=O)/C=N/C(=O)Cc1ccccc1 | 1.3 |
| C[S@](=O)/C=N\C(=O)Cc1ccccc1 | 0.0 |

C6H12N2O4 (±0.2 kcal/mol):

| isomer | relative enthalpy (kcal/mol) |
| --- | --- |
| CN(C)[C@]1(C(=O)O)C[C@H](N)OO1 | 0.4 |
| CN(C)[C@]1(C(=O)O)C[C@@H](N)OO1 | 0.0 |